Calculated geometry (gas phase, Å, at the energy minimum)

C[Si](C)(C)C[C@H](C#N)CN, C7H16N2Si

26
C[Si](C)(C)C[C@H](C#N)CN C7H16N2Si
C 1.0804 0.8387 0.4685
N 1.0079 -0.4210 2.7693
H 0.8617 2.8019 1.3160
H -2.7193 -0.8401 1.1945
H 3.6108 1.9122 0.8398
H -0.1629 1.3755 -1.1780
H 1.0214 -2.2082 -0.3160
N 2.8893 2.3805 1.3710
H 2.8673 1.9549 2.2887
C 1.0343 0.1191 1.7462
C 1.6011 2.2674 0.7183
H 1.6523 2.7669 -0.2497
H -1.2603 -1.6843 1.7110
H -0.9940 1.4167 0.3616
H -2.4095 -2.4803 0.6320
H 1.8100 0.3130 -0.1539
H -1.7462 -0.2567 -2.9244
C -2.2471 -0.6178 -2.0251
Si -1.0401 -0.8551 -0.6201
H -3.0201 0.1055 -1.7607
C 0.3249 -2.0227 -1.1353
H -0.0906 -2.9862 -1.4345
C -1.9355 -1.5266 0.8703
H 0.8923 -1.6321 -1.9820
H -2.7443 -1.5565 -2.2736
C -0.2838 0.8352 -0.2340

Rotational constants (GHz): 1.782, 0.628, 0.555

CN[C@H]1CCC[C@H](N)NCC1, C8H19N3

30
CN[C@H]1CCC[C@H](N)NCC1 C8H19N3
H -3.0003 0.7468 0.9332
N -1.5444 -0.3800 2.8295
C 2.4164 -0.8797 -1.9466
H -1.7714 -0.5406 -1.1769
C -0.6186 1.2650 -1.4423
H -1.4167 1.4555 1.0401
H 2.5052 -1.8680 -2.3943
H 0.5218 -1.2425 -1.2825
C 0.7942 0.7504 -1.1575
C 0.9843 -0.4996 1.1302
H 2.9816 -0.8823 -1.0042
H 1.1171 -0.2769 2.1976
H -2.7065 0.9275 -1.3281
N -0.2620 -1.2078 0.8547
C 1.1895 0.7927 0.3387
H 1.7827 -1.1933 0.8644
H 2.2526 1.0307 0.4231
C -1.8120 0.5050 -0.8675
C -1.9589 0.5880 0.6554
H -0.6736 2.3012 -1.0924
H 1.4560 1.4573 -1.6682
H -1.2552 -1.1840 3.3713
N 1.0124 -0.5332 -1.8129
H 2.8995 -0.1676 -2.6166
H -0.1664 -2.1601 1.1811
H -0.9270 0.3861 3.0656
H 0.6680 1.6235 0.8160
C -1.5042 -0.6621 1.4009
H -0.7191 1.2911 -2.5286
H -2.2451 -1.4432 1.2169

Rotational constants (GHz): 1.690, 0.837, 0.678

CN[C@H]1CCC[C@@H](N)NCC1, C8H19N3

30
CN[C@H]1CCC[C@@H](N)NCC1 C8H19N3
H 2.0546 0.7601 -0.6963
H -2.1198 0.3695 2.2822
C 0.0026 1.2766 -0.3506
H -1.5991 -2.6518 0.9121
H 1.0239 -0.9525 -1.9521
C -0.8268 1.3708 0.9271
H -0.1658 1.7215 1.7231
H -0.2103 3.2938 -0.4289
H 1.2285 3.8109 -2.1993
C -1.5322 0.1038 1.4018
H -1.1816 -1.1698 -0.9325
H 1.4260 0.1913 0.8320
C -0.6220 -2.1430 0.8965
C 1.1853 0.3026 -0.2227
H 0.1037 2.5472 -2.7430
H -2.2544 -0.2289 0.6484
H 1.7507 2.1348 -2.2593
N 0.3270 -3.0721 1.4909
H 0.3498 -3.9383 0.9690
H -0.7853 -1.2976 2.7013
H 1.8036 -1.7205 -0.5959
C -0.3505 -1.7734 -0.5617
H -1.5955 2.1383 0.7836
H -0.6514 0.9408 -1.1742
H -0.3900 -2.7050 -1.1324
C 0.9069 2.7850 -2.0322
H 1.2553 -2.6684 1.4620
N -0.6141 -0.9755 1.7602
N 0.5122 2.6184 -0.6427
C 0.9687 -1.0687 -0.8661

Rotational constants (GHz): 1.965, 0.697, 0.575

c1ncc2c(n1)C[C@H]1CCO[C@H]1CC2, C11H14N2O

28
c1ncc2c(n1)C[C@H]1CCO[C@H]1CC2 C11H14N2O
C 0.6310 -1.8681 -3.2266
C 1.4152 1.1192 0.6149
C -1.0392 -0.7166 -0.2066
H -0.8612 -1.2349 0.7398
O -0.3177 0.8675 2.2386
C 1.3896 -0.9247 -0.8496
H 0.3158 -2.2475 -4.1895
H -1.9592 -0.2479 2.7438
H 1.9904 1.5664 1.4270
C -1.1624 0.7852 0.0702
H -2.6588 2.0808 0.9395
H 2.9030 -0.4284 0.5455
H -3.2023 0.4078 0.7965
H -2.0767 1.4713 3.1449
H -1.2656 1.3274 -0.8707
H -0.1872 2.4662 0.9388
H 1.6728 1.6627 -0.2968
C -2.3435 1.0406 1.0116
N -0.3410 -1.5468 -2.3715
H -1.9805 -1.0789 -0.6165
C -1.7362 0.7597 2.3923
C 0.0398 -1.0765 -1.1797
C 2.2999 -1.3004 -1.8263
H 3.3651 -1.2168 -1.6407
N 1.9410 -1.7759 -3.0223
H 1.3942 -0.9194 1.2937
C -0.0447 1.3760 0.9343
C 1.8185 -0.3482 0.4655

Rotational constants (GHz): 1.628, 0.498, 0.413

COC(=O)[C@H]1CNC[C@H]2CCCC[C@H]21, C11H19NO2

33
COC(=O)[C@H]1CNC[C@H]2CCCC[C@H]21 C11H19NO2
H -3.1374 -1.7513 0.4092
C 1.4663 -0.7203 2.4487
H 1.2341 3.0198 -3.6081
C -1.8536 -0.8881 -0.9081
C -1.5514 -1.0467 1.4741
H -1.1985 -1.7486 -1.0948
C 0.8590 2.0043 -3.6635
H 1.6878 -0.2353 -0.9692
H -0.9038 -1.9291 1.3704
C -0.3769 0.5595 -2.3060
C -0.7099 0.2240 1.5158
H 0.8293 -1.5134 -0.1392
H 0.4020 1.4834 0.1889
H -2.0930 -1.1474 2.4156
H 2.5817 0.6035 1.1777
H 2.1705 -0.6362 3.2777
C 2.1611 -0.4058 1.1296
N -2.5196 -0.9517 0.3870
H -0.2279 -0.0196 3.6027
C 1.1794 -0.4838 -0.0346
O 0.1905 1.7742 -2.4200
C 0.2901 0.2254 2.6725
H 0.6812 1.2404 2.7884
H 0.1655 1.8939 -4.4929
C -1.0385 0.3954 -0.9639
H 1.6768 1.2990 -3.7903
H 2.9946 -1.0896 0.9639
H 1.1204 -1.7569 2.4361
H -1.4151 1.0468 1.6661
O -0.3347 -0.2703 -3.1796
H -2.6051 -0.8791 -1.6960
H -1.7233 1.2370 -0.8327
C -0.0015 0.4666 0.1743

Rotational constants (GHz): 1.072, 0.514, 0.403

O=[N+]([O-])OCCC1CCC1, C6H11NO3

21
O=[N+]([O-])OCCC1CCC1 C6H11NO3
H 1.5635 -0.0786 -1.2172
N 2.5299 2.3223 -0.8342
C -1.7553 -0.8527 1.1874
H 2.8277 -0.1553 0.0244
C -0.6228 -0.1066 0.4492
H -1.2240 0.0560 -1.7384
H -2.1946 -0.3794 2.0624
H 0.9421 -1.5411 0.7241
H -1.4418 -1.8648 1.4476
H -0.7763 0.9700 0.5319
H -3.1978 0.0339 -0.1977
H -0.7713 -1.5652 -1.1712
C -2.5560 -0.8429 -0.1329
H -3.1356 -1.7276 -0.3838
C 0.8124 -0.4569 0.7783
O 3.2308 1.7106 -1.6031
O 1.7010 1.5836 0.0133
H 1.0581 -0.1533 1.7979
O 2.4281 3.5061 -0.6741
C 1.8064 0.1571 -0.1821
C -1.2246 -0.6151 -0.8821

Rotational constants (GHz): 3.320, 0.566, 0.555